## Bond dissociation enthalpies (computed, isolated molecules, 298.15 K, machine-learned potential, ±2 kJ/mol)

### CP(C)COC(=O)C=CC(C)(C)C

bond: radicals formed | bond dissociation enthalpy (kJ/mol)
- C-P: C[P]C + [CH2]OC(=O)C=CC(C)(C)C | 297
- C-C: C[C](C)C=CC(=O)OCP(C)C + methyl radical, [CH3] | 297
- C-P: methyl radical, [CH3] + C[P]COC(=O)C=CC(C)(C)C | 317
- C-O: [CH2]P(C)C + CC(C)(C)C=CC([O])=O | 346
- C-O: CP(C)C[O] + CC(C)(C)C=C[C]=O | 385
- C-H: CP(C)[CH]OC(=O)C=CC(C)(C)C + hydrogen atom, [H] | 399
- C-H: [CH2]P(C)COC(=O)C=CC(C)(C)C + hydrogen atom, [H] | 410
- C-C: [CH]=CC(=O)OCP(C)C + tert-butyl radical, C[C](C)C | 422
- C-H: [CH2]C(C)(C)C=CC(=O)OCP(C)C + hydrogen atom, [H] | 428
- C-C: CP(C)CO[C]=O + [CH]=CC(C)(C)C | 444
- C-H: CP(C)COC(=O)C=[C]C(C)(C)C + hydrogen atom, [H] | 459
- C-H: CP(C)COC(=O)[C]=CC(C)(C)C + hydrogen atom, [H] | 470

### CS(=O)C=CC(=O)OCC(F)F

- C-S: methyl radical, [CH3] + O=[S]C=CC(=O)OCC(F)F | 213
- C-S: C[S]=O + [CH]=CC(=O)OCC(F)F | 272
- C-O: CS(=O)C=CC([O])=O + [CH2]C(F)F | 375
- C-C: [CH2]OC(=O)C=CS(C)=O + F[CH]F | 385
- C-O: CS(=O)C=C[C]=O + [O]CC(F)F | 406
- C-H: CS(=O)C=CC(=O)O[CH]C(F)F + hydrogen atom, [H] | 416
- C-H: [CH2]S(=O)C=CC(=O)OCC(F)F + hydrogen atom, [H] | 429
- C-H: CS(=O)C=CC(=O)OC[C](F)F + hydrogen atom, [H] | 430
- C-C: [CH]=CS(C)=O + O=[C]OCC(F)F | 442
- C-H: CS(=O)[C]=CC(=O)OCC(F)F + hydrogen atom, [H] | 467
- C-H: CS(=O)C=[C]C(=O)OCC(F)F + hydrogen atom, [H] | 469
- C-F: CS(=O)C=CC(=O)OC[CH]F + fluorine atom, [F] | 499

### CS(=O)C=CC(=O)OCCCO

- C-S: methyl radical, [CH3] + O=[S]C=CC(=O)OCCCO | 213
- C-S: C[S]=O + [CH]=CC(=O)OCCCO | 269
- C-C: [CH2]COC(=O)C=CS(C)=O + [CH2]O | 375
- C-C: [CH2]OC(=O)C=CS(C)=O + [CH2]CO | 383
- C-O: CS(=O)C=CC([O])=O + [CH2]CCO | 389
- C-O: [CH2]CCOC(=O)C=CS(C)=O + hydroxyl radical, [OH] | 403
- C-H: CS(=O)C=CC(=O)OCC[CH]O + hydrogen atom, [H] | 406
- C-O: CS(=O)C=C[C]=O + [O]CCCO | 413
- C-H: CS(=O)C=CC(=O)O[CH]CCO + hydrogen atom, [H] | 418
- C-H: CS(=O)C=CC(=O)OC[CH]CO + hydrogen atom, [H] | 425
- C-H: [CH2]S(=O)C=CC(=O)OCCCO + hydrogen atom, [H] | 428
- C-C: [CH]=CS(C)=O + O=[C]OCCCO | 436
- O-H: CS(=O)C=CC(=O)OCCC[O] + hydrogen atom, [H] | 449
- C-H: CS(=O)[C]=CC(=O)OCCCO + hydrogen atom, [H] | 463
- C-H: CS(=O)C=[C]C(=O)OCCCO + hydrogen atom, [H] | 474

### CSC=CC(=O)OCC(F)(F)F

- C-S: methyl radical, [CH3] + O=C(C=C[S])OCC(F)(F)F | 298
- C-O: CSC=CC([O])=O + [CH2]C(F)(F)F | 369
- C-S: C[S] + [CH]=CC(=O)OCC(F)(F)F | 370
- C-H: [CH2]SC=CC(=O)OCC(F)(F)F + hydrogen atom, [H] | 396
- C-C: [CH2]OC(=O)C=CSC + F[C](F)F | 402
- C-H: CSC=CC(=O)O[CH]C(F)(F)F + hydrogen atom, [H] | 415
- C-O: CSC=C[C]=O + [O]CC(F)(F)F | 415
- C-H: CS[C]=CC(=O)OCC(F)(F)F + hydrogen atom, [H] | 442
- C-C: [CH]=CSC + O=[C]OCC(F)(F)F | 458
- C-H: CSC=[C]C(=O)OCC(F)(F)F + hydrogen atom, [H] | 475
- C-F: CSC=CC(=O)OC[C](F)F + fluorine atom, [F] | 531

### CSC=CC(=O)OCOC(C)=O

- C-S: methyl radical, [CH3] + CC(=O)OCOC(=O)C=C[S] | 297
- C-S: C[S] + [CH]=CC(=O)OCOC(C)=O | 368
- C-O: [CH2]OC(=O)C=CSC + CC([O])=O | 373
- C-O: CSC=CC([O])=O + [CH2]OC(C)=O | 377
- C-C: CSC=CC(=O)OCO[C]=O + methyl radical, [CH3] | 395
- C-H: [CH2]SC=CC(=O)OCOC(C)=O + hydrogen atom, [H] | 395
- C-O: CSC=C[C]=O + CC(=O)OC[O] | 400
- C-O: CSC=CC(=O)OC[O] + acetyl radical, C[C]=O | 404
- C-H: [CH2]C(=O)OCOC(=O)C=CSC + hydrogen atom, [H] | 412
- C-H: CSC=CC(=O)O[CH]OC(C)=O + hydrogen atom, [H] | 419
- C-H: CS[C]=CC(=O)OCOC(C)=O + hydrogen atom, [H] | 442
- C-C: [CH]=CSC + CC(=O)OCO[C]=O | 451
- C-H: CSC=[C]C(=O)OCOC(C)=O + hydrogen atom, [H] | 478

### CSC=CC(=O)OCc1ccc(C#N)cc1

- C-S: methyl radical, [CH3] + N#Cc1ccc(COC(=O)C=C[S])cc1 | 295
- C-O: CSC=CC([O])=O + [CH2]c1ccc(C#N)cc1 | 317
- C-H: CSC=CC(=O)O[CH]c1ccc(C#N)cc1 + hydrogen atom, [H] | 353
- C-S: C[S] + [CH]=CC(=O)OCc1ccc(C#N)cc1 | 370
- C-H: [CH2]SC=CC(=O)OCc1ccc(C#N)cc1 + hydrogen atom, [H] | 396
- C-O: CSC=C[C]=O + N#Cc1ccc(C[O])cc1 | 415
- C-C: [CH2]OC(=O)C=CSC + N#Cc1cc[c]cc1 | 426
- C-H: CS[C]=CC(=O)OCc1ccc(C#N)cc1 + hydrogen atom, [H] | 440
- C-C: [CH]=CSC + N#Cc1ccc(CO[C]=O)cc1 | 453
- C-H: CSC=[C]C(=O)OCc1ccc(C#N)cc1 + hydrogen atom, [H] | 474
- C-H: CSC=CC(=O)OCc1[c]cc(C#N)cc1 + hydrogen atom, [H] | 475
- C-H: CSC=CC(=O)OCc1c[c]c(C#N)cc1 + hydrogen atom, [H] | 479
- C-C: CSC=CC(=O)OCc1cc[c]cc1 + [C]#N | 560

### CSC=CC(=O)OCc1ccncc1

- C-S: methyl radical, [CH3] + O=C(C=C[S])OCc1ccncc1 | 295
- C-O: CSC=CC([O])=O + [CH2]c1ccncc1 | 321
- C-H: CSC=CC(=O)O[CH]c1ccncc1 + hydrogen atom, [H] | 357
- C-S: C[S] + [CH]=CC(=O)OCc1ccncc1 | 371
- C-H: [CH2]SC=CC(=O)OCc1ccncc1 + hydrogen atom, [H] | 395
- C-O: CSC=C[C]=O + [O]Cc1ccncc1 | 414
- C-C: [CH2]OC(=O)C=CSC + [c]1ccncc1 | 420
- C-H: CS[C]=CC(=O)OCc1ccncc1 + hydrogen atom, [H] | 440
- C-H: CSC=CC(=O)OCc1c[c]ncc1 + hydrogen atom, [H] | 449
- C-C: [CH]=CSC + O=[C]OCc1ccncc1 | 452
- C-H: CSC=[C]C(=O)OCc1ccncc1 + hydrogen atom, [H] | 473
- C-H: CSC=CC(=O)OCc1[c]cncc1 + hydrogen atom, [H] | 474

### CSCOC(=O)C=CCCO

- C-C: [CH2]C=CC(=O)OCSC + [CH2]O | 296
- C-S: C[S] + [CH2]OC(=O)C=CCCO | 297
- C-S: methyl radical, [CH3] + O=C(C=CCCO)OC[S] | 312
- C-O: [CH2]SC + [O]C(=O)C=CCCO | 338
- C-H: CSCOC(=O)C=C[CH]CO + hydrogen atom, [H] | 363
- C-H: CSCOC(=O)C=CC[CH]O + hydrogen atom, [H] | 388
- C-H: CS[CH]OC(=O)C=CCCO + hydrogen atom, [H] | 393
- C-O: [CH2]CC=CC(=O)OCSC + hydroxyl radical, [OH] | 396
- C-H: [CH2]SCOC(=O)C=CCCO + hydrogen atom, [H] | 399
- C-O: CSC[O] + O=[C]C=CCCO | 403
- C-C: [CH]=CC(=O)OCSC + [CH2]CO | 433
- C-C: CSCO[C]=O + [CH]=CCCO | 441
- O-H: CSCOC(=O)C=CCC[O] + hydrogen atom, [H] | 441
- C-H: CSCOC(=O)C=[C]CCO + hydrogen atom, [H] | 450
- C-H: CSCOC(=O)[C]=CCCO + hydrogen atom, [H] | 467